# Acidities, computed (isolated molecules, 298.15 K, ±1.9 kJ/mol)

## O=S(=O)(CO)NCF

ion formed,atom,deprotonation enthalpy (kJ/mol)
O=S(=O)(CO)[N-]CF,N,1389.6
O=S(=O)(C[O-])NCF,O,1441.6
O=S(=O)([CH-]O)NCF,C,1539.4

## O=S(=O)(CO)NCS

ion formed,atom,deprotonation enthalpy (kJ/mol)
O=S(=O)(CO)NC[S-],S,1352.4
O=S(=O)(CO)[N-]CS,N,1401.6
O=S(=O)(C[O-])NCS,O,1436.5
O=S(=O)([CH-]O)NCS,C,1532.7

## O=S(=O)(CS)NCBr

ion formed,atom,deprotonation enthalpy (kJ/mol)
O=S(=O)(C[S-])NCBr,S,1381.0
O=S(=O)([CH-]S)NCBr,C,1465.3

## O=S(=O)(CS)NCCc1ccccc1

ion formed,atom,deprotonation enthalpy (kJ/mol)
O=S(=O)(C[S-])NCCc1ccccc1,S,1385.5
O=S(=O)(CS)[N-]CCc1ccccc1,N,1424.3
O=S(=O)([CH-]S)NCCc1ccccc1,C,1486.8